# Electron affinities of radicals (computed, gas phase, 298.15 K, machine-learned potential, ±0.6 kcal/mol)

radical	anion	electron affinity (kcal/mol)
CN(C)c1cc([O])nc(C=O)n1	CN(C)c1cc([O-])nc(C=O)n1	81.5
CN(C)c1nc(C([NH])=O)cc([N+](=O)[O-])n1	CN(C)c1nc(C([NH-])=O)cc([N+](=O)[O-])n1	82.1
CN(C)c1nc(C=O)cc(C([NH])=O)n1	CN(C)c1nc(C=O)cc(C([NH-])=O)n1	77.2